# Calculated reaction thermochemistry (gas phase, 298.15 K, ±0.6 kcal/mol)

reaction: heat of reaction (kcal/mol)
- CC(=O)C(=O)CF + methanol, CO → COC(O)(CF)C(C)=O: -15.5
- CC(=O)C(=O)OC(F)(F)F + water, O → pyruvic acid, CC(=O)C(=O)O + OC(F)(F)F: -10.5
- CC(=O)C(=O)[N+](=O)[O-] + 3 hydrogen, [H][H] → CC(=O)C(N)=O + 2 water, O: -135.7
- CC(=O)CC(=O)C(=O)Br + chlorine, ClCl → O=C(CCl)CC(=O)C(=O)Br + hydrogen chloride, Cl: -24.3
- CC(=O)CC(=O)C(=O)C1CC1 + methanol, CO → COC(O)(CC(C)=O)C(=O)C1CC1: -12.0
- CC(=O)CC(=O)C(=O)CN + hydroxylamine, NO → CC(CC(=O)C(=O)CN)=NO + water, O: -10.5